Effects of one substituent, calculated (isolated molecules, 298.15 K, from a machine-learned potential, ±0.5 kcal/mol)

**Bond dissociation enthalpy**

substituent	molecule	product	bond dissociation enthalpy (kcal/mol)
2-thienyl	CP(C)NC(C(=O)O)c1cccs1	CP(C)[NH] + O=C(O)[CH]c1cccs1	52.4
phenyl	CP(C)NC(C(=O)O)c1ccccc1	CP(C)[NH] + O=C(O)[CH]c1ccccc1	57.9
4-nitrophenyl	CP(C)NC(C(=O)O)c1ccc([N+](=O)[O-])cc1	CP(C)[NH] + O=C(O)[CH]c1ccc([N+](=O)[O-])cc1	58.3
cyano	CP(C)NC(C#N)C(=O)O	CP(C)[NH] + N#C[CH]C(=O)O	62.4
H	CP(C)NCC(=O)O	CP(C)[NH] + [CH2]C(=O)O	69.2
benzyl	CP(C)NC(Cc1ccccc1)C(=O)O	CP(C)[NH] + O=C(O)[CH]Cc1ccccc1	69.3
carbamoyl	CP(C)NC(C(N)=O)C(=O)O	CP(C)[NH] + NC(=O)[CH]C(=O)O	69.8
difluoromethyl	CP(C)NC(C(=O)O)C(F)F	CP(C)[NH] + O=C(O)[CH]C(F)F	71.5
trifluoromethyl	CP(C)NC(C(=O)O)C(F)(F)F	CP(C)[NH] + O=C(O)[CH]C(F)(F)F	72.6

substituent	molecule	product	bond dissociation enthalpy (kcal/mol)
4-methoxyphenyl	COc1ccc(CC(=O)C(O)CC#N)cc1	COc1ccc(CC(=O)C([O])CC#N)cc1 + [H]	106.9
H	CC(=O)C(O)CC#N	CC(=O)C([O])CC#N + [H]	107.2
4-chlorophenyl	N#CCC(O)C(=O)Cc1ccc(Cl)cc1	N#CCC([O])C(=O)Cc1ccc(Cl)cc1 + [H]	107.2
allyl	C=CCCC(=O)C(O)CC#N	C=CCCC(=O)C([O])CC#N + [H]	107.3
methoxycarbonyl	COC(=O)CC(=O)C(O)CC#N	COC(=O)CC(=O)C([O])CC#N + [H]	107.9
difluoromethyl	N#CCC(O)C(=O)CC(F)F	N#CCC([O])C(=O)CC(F)F + [H]	107.9
nitro	N#CCC(O)C(=O)C[N+](=O)[O-]	N#CCC([O])C(=O)C[N+](=O)[O-] + [H]	108.0

**Proton affinity**

substituent	molecule	product	proton affinity (kcal/mol)
nitro	NC(C(=O)NCC1CC1)[N+](=O)[O-]	[NH3+]C(C(=O)NCC1CC1)[N+](=O)[O-]	208.4
cyano	N#CC(N)C(=O)NCC1CC1	N#CC([NH3+])C(=O)NCC1CC1	210.6
fluoro	NC(F)C(=O)NCC1CC1	[NH3+]C(F)C(=O)NCC1CC1	211.4
bromo	NC(Br)C(=O)NCC1CC1	[NH3+]C(Br)C(=O)NCC1CC1	212.9
chloro	NC(Cl)C(=O)NCC1CC1	[NH3+]C(Cl)C(=O)NCC1CC1	212.9
methylsulfonyl	CS(=O)(=O)C(N)C(=O)NCC1CC1	CS(=O)(=O)C([NH3+])C(=O)NCC1CC1	214.0
trifluoromethyl	NC(C(=O)NCC1CC1)C(F)(F)F	[NH3+]C(C(=O)NCC1CC1)C(F)(F)F	214.7
hydroxy	NC(O)C(=O)NCC1CC1	[NH3+]C(O)C(=O)NCC1CC1	216.0
formyl	NC(C=O)C(=O)NCC1CC1	[NH3+]C(C=O)C(=O)NCC1CC1	218.4
carboxy	NC(C(=O)O)C(=O)NCC1CC1	[NH3+]C(C(=O)O)C(=O)NCC1CC1	218.6
carbamoyl	NC(=O)C(N)C(=O)NCC1CC1	NC(=O)C([NH3+])C(=O)NCC1CC1	219.2
mercapto	NC(S)C(=O)NCC1CC1	[NH3+]C(S)C(=O)NCC1CC1	220.0
acetoxy	CC(=O)OC(N)C(=O)NCC1CC1	CC(=O)OC([NH3+])C(=O)NCC1CC1	220.2
acetamido	CC(=O)NC(N)C(=O)NCC1CC1	CC(=O)NC([NH3+])C(=O)NCC1CC1	220.8
4-nitrophenyl	NC(C(=O)NCC1CC1)c1ccc([N+](=O)[O-])cc1	[NH3+]C(C(=O)NCC1CC1)c1ccc([N+](=O)[O-])cc1	221.1
methoxy	COC(N)C(=O)NCC1CC1	COC([NH3+])C(=O)NCC1CC1	222.1
acetyl	CC(=O)C(N)C(=O)NCC1CC1	CC(=O)C([NH3+])C(=O)NCC1CC1	222.3
H	NCC(=O)NCC1CC1	[NH3+]CC(=O)NCC1CC1	222.9
ethynyl	C#CC(N)C(=O)NCC1CC1	C#CC([NH3+])C(=O)NCC1CC1	223.0
methylthio	CSC(N)C(=O)NCC1CC1	CSC([NH3+])C(=O)NCC1CC1	223.5
amino	NC(N)C(=O)NCC1CC1	NC([NH3+])C(=O)NCC1CC1	224.0
methyl	CC(N)C(=O)NCC1CC1	CC([NH3+])C(=O)NCC1CC1	224.6
hydroxymethyl	NC(CO)C(=O)NCC1CC1	[NH3+]C(CO)C(=O)NCC1CC1	224.9
vinyl	C=CC(N)C(=O)NCC1CC1	C=CC([NH3+])C(=O)NCC1CC1	225.8
ethyl	CCC(N)C(=O)NCC1CC1	CCC([NH3+])C(=O)NCC1CC1	226.3
methoxycarbonyl	COC(=O)C(N)C(=O)NCC1CC1	COC(=O)C([NH3+])C(=O)NCC1CC1	226.6
dimethylamino	CN(C)C(N)C(=O)NCC1CC1	CN(C)C([NH3+])C(=O)NCC1CC1	227.3
isopropyl	CC(C)C(N)C(=O)NCC1CC1	CC(C)C([NH3+])C(=O)NCC1CC1	227.8
benzyl	NC(Cc1ccccc1)C(=O)NCC1CC1	[NH3+]C(Cc1ccccc1)C(=O)NCC1CC1	227.9
cyclopropyl	NC(C(=O)NCC1CC1)C1CC1	[NH3+]C(C(=O)NCC1CC1)C1CC1	228.6
tert-butyl	CC(C)(C)C(N)C(=O)NCC1CC1	CC(C)(C)C([NH3+])C(=O)NCC1CC1	228.6
phenyl	NC(C(=O)NCC1CC1)c1ccccc1	[NH3+]C(C(=O)NCC1CC1)c1ccccc1	229.1
aminomethyl	NCC(N)C(=O)NCC1CC1	NCC([NH3+])C(=O)NCC1CC1	229.4
4-methoxyphenyl	COc1ccc(C(N)C(=O)NCC2CC2)cc1	COc1ccc(C([NH3+])C(=O)NCC2CC2)cc1	230.8